Tautomeric equilibria (computed, isolated molecules, 298.15 K, ±0.4 kcal/mol):

tautomer A: tautomer B; ΔH (A to B) (kcal/mol); ΔG (A to B) (kcal/mol)
- CC(O)C(=O)B(O)O: CC(=O)C(O)B(O)O; -7.3; -7.4
- C=C(O)C(O)B(O)O: CC(=O)C(O)B(O)O; -16.9; -17.2